Conformers, computed (gas phase, atoms numbered as in the SMILES, hydrogens last, from a machine-learned potential, ±0.4 kJ/mol):

CC[C@@H](N)O:

conformer	shape	ΔE (kJ/mol)
1	C1-C2-C3-N4 176°; C2-C3-N4-H12 -176°; C2-C3-O5-H14 174°	0.00
2	C1-C2-C3-N4 64°; C2-C3-N4-H12 -179°; C2-C3-O5-H14 55°	0.54
3	C1-C2-C3-N4 179°; C2-C3-N4-H12 43°; C2-C3-O5-H14 -166°	0.59
4	C1-C2-C3-N4 -58°; C2-C3-N4-H12 -177°; C2-C3-O5-H14 59°	2.81
5	C1-C2-C3-N4 64°; C2-C3-N4-H12 -67°; C2-C3-O5-H14 66°	15.37

CC[C@@H](N)[S@](C)=O:

conformer	shape	ΔE (kJ/mol)
1	C1-C2-C3-N4 70°; C2-C3-N4-H14 53°; C2-C3-S5-C6 -59°	0.00
2	C1-C2-C3-N4 178°; C2-C3-N4-H14 50°; C2-C3-S5-C6 -57°	1.83
3	C1-C2-C3-N4 67°; C2-C3-N4-H14 63°; C2-C3-S5-C6 167°	6.72
4	C1-C2-C3-N4 60°; C2-C3-N4-H14 65°; C2-C3-S5-C6 55°	6.74
5	C1-C2-C3-N4 -57°; C2-C3-N4-H14 65°; C2-C3-S5-C6 163°	7.94

CC[C@@H](N)[Si](C)(C)C:

conformer	shape	ΔE (kJ/mol)
1	C1-C2-C3-N4 62°; C2-C3-N4-H15 180°; C2-C3-Si5-C6 68°	0.00
2	C1-C2-C3-N4 177°; C2-C3-N4-H15 -56°; C2-C3-Si5-C6 -159°	2.60
3	C1-C2-C3-N4 62°; C2-C3-N4-H15 71°; C2-C3-Si5-C6 57°	4.44
4	C1-C2-C3-N4 173°; C2-C3-N4-H15 62°; C2-C3-Si5-C6 -49°	6.46

CCC[C@@H](N)CF:

conformer	shape	ΔE (kJ/mol)
1	C1-C2-C3-C4 177°; C2-C3-C4-N5 64°; C3-C4-N5-H16 175°; C3-C4-C6-F7 178°	0.00
2	C1-C2-C3-C4 -174°; C2-C3-C4-N5 175°; C3-C4-N5-H16 179°; C3-C4-C6-F7 180°	2.64
3	C1-C2-C3-C4 179°; C2-C3-C4-N5 63°; C3-C4-N5-H16 -56°; C3-C4-C6-F7 -63°	3.95
4	C1-C2-C3-C4 -174°; C2-C3-C4-N5 177°; C3-C4-N5-H16 -52°; C3-C4-C6-F7 -59°	4.13
5	C1-C2-C3-C4 61°; C2-C3-C4-N5 57°; C3-C4-N5-H16 -178°; C3-C4-C6-F7 -63°	5.10

CCC[C@@H](N)Cl:

conformer	shape	ΔE (kJ/mol)
1	C1-C2-C3-C4 -176°; C2-C3-C4-N5 175°; C3-C4-N5-H15 179°	0.00
2	C1-C2-C3-C4 -58°; C2-C3-C4-N5 178°; C3-C4-N5-H15 57°	0.51
3	C1-C2-C3-C4 61°; C2-C3-C4-N5 60°; C3-C4-N5-H15 179°	1.70
4	C1-C2-C3-C4 -84°; C2-C3-C4-N5 65°; C3-C4-N5-H15 58°	6.76
5	C1-C2-C3-C4 -67°; C2-C3-C4-N5 -44°; C3-C4-N5-H15 61°	9.82